Geometry (computed, isolated molecules, Å, at the energy minimum)

CC(=O)NCC(=O)/C=C/S, C6H9NO2S

19
C6H9NO2S
H 1.788 -1.108 -1.826
S 3.996 0.379 -3.233
C 1.841 -0.061 -1.558
O 0.835 1.626 -0.228
N -1.000 0.086 0.889
H -2.635 1.237 2.451
H -3.911 0.037 2.154
C -0.115 -0.548 -0.040
H -2.737 -0.237 3.433
C -2.007 -0.605 1.476
C 2.760 0.761 -2.083
O -2.191 -1.789 1.245
C -2.870 0.175 2.435
H 2.764 1.800 -1.774
H -0.667 -0.998 -0.870
H 0.440 -1.366 0.429
C 0.866 0.462 -0.585
H -0.851 1.067 1.057
H 3.694 -0.917 -3.371

Rotational constants (GHz): 4.597, 0.342, 0.320

CC(=O)NCC(=O)/C=C\S, C6H9NO2S

19
C6H9NO2S
C -0.034 -0.711 -0.253
H 0.119 -1.029 -1.288
H 2.893 1.776 1.147
H -4.244 0.266 0.346
H -1.038 1.053 0.237
C 2.442 -0.730 0.155
C -3.539 0.678 -0.372
O 1.108 1.179 0.629
H 2.373 -1.740 -0.226
C -2.405 -0.299 -0.544
O -2.565 -1.413 -1.015
C 1.197 0.026 0.222
C 3.661 -0.284 0.527
H -3.210 1.657 -0.030
H -0.145 -1.629 0.330
S 4.127 1.247 1.168
H 4.504 -0.956 0.425
N -1.186 0.130 -0.133
H -4.055 0.779 -1.324

Rotational constants (GHz): 3.952, 0.401, 0.366

COc1ccc([C@@](O)(C#N)CF)cc1, C10H10FNO2

24
C10H10FNO2
C 1.420 3.817 -1.023
C -0.495 0.127 1.316
O 0.546 -2.985 -0.285
C 0.631 -0.280 -0.766
H 1.472 1.426 -1.741
C 0.914 1.078 -0.886
H -1.708 -2.042 -1.320
C -0.224 1.478 1.204
H -1.026 -0.237 2.186
H 0.896 3.622 -1.960
H 0.978 -0.967 -1.523
F -2.070 -3.777 -0.365
O 0.701 3.299 0.081
C -0.437 -2.233 0.388
H 2.424 3.393 -1.072
H -2.582 -1.922 0.242
C -0.550 -2.693 1.794
H -0.541 2.177 1.964
N -0.662 -3.059 2.885
C -1.785 -2.423 -0.303
H 1.486 4.887 -0.860
C -0.071 -0.765 0.329
H 0.205 -3.880 -0.384
C 0.481 1.961 0.100

Rotational constants (GHz): 1.646, 0.346, 0.318

CCc1cscc1S, C6H8S2

16
C6H8S2
H 1.218 2.243 0.747
C 0.146 0.344 0.513
C -1.057 0.768 -0.272
H -0.670 -0.496 -1.997
S 2.391 0.363 1.764
H -0.662 -2.406 -0.636
H -1.770 0.843 -2.321
S -0.686 -2.369 0.702
H -0.036 1.138 -2.146
C 1.152 1.179 0.909
H -1.922 0.204 0.078
C 0.416 -1.007 0.913
C -0.875 0.551 -1.774
H 2.017 -2.040 2.001
C 1.595 -1.137 1.596
H -1.256 1.822 -0.077

Rotational constants (GHz): 1.861, 1.254, 0.799

C1=CC[C@@H]([C@@H]2CO2)CC1, C8H12O

21
C8H12O
H 3.516 0.037 -0.143
H -2.547 -1.418 -1.284
C -2.857 -0.781 -0.465
C 1.829 -0.999 0.525
C 2.438 0.050 -0.033
H 0.005 -2.100 0.413
C 0.274 1.308 0.007
H 2.425 -1.832 0.877
H -2.050 0.298 1.261
O -2.721 0.622 -0.716
H 1.695 1.271 -1.615
H -3.770 -1.066 0.042
H 0.286 1.576 1.068
C 0.340 -1.098 0.690
H 0.079 -0.974 1.747
H -0.344 -0.344 -1.201
C 1.703 1.265 -0.521
H 2.245 2.163 -0.220
C -0.396 -0.054 -0.147
C -1.845 0.008 0.233
H -0.306 2.068 -0.517

Rotational constants (GHz): 3.712, 1.052, 0.879

C1=CC[C@@H]([C@H]2CO2)CC1, C8H12O

21
C8H12O
H -1.441 1.242 0.664
H -1.593 -0.697 -1.688
H 0.124 -2.052 -0.434
H -1.942 1.363 -3.074
H -1.481 -0.491 0.965
C -0.824 0.072 -1.671
C 1.138 -0.528 2.099
H 0.748 0.920 -0.552
H 2.202 -2.086 1.199
H -0.518 0.518 2.941
C -0.813 0.361 0.807
H 1.559 -1.282 -1.065
C 0.081 0.537 2.029
C 0.030 0.101 -0.439
H 0.557 1.522 2.001
C -1.038 1.263 -2.487
C 0.803 -1.206 -0.282
C 1.448 -1.319 1.069
O -0.149 0.228 -2.922
H -0.551 2.187 -2.199
H 1.660 -0.653 3.040

Rotational constants (GHz): 3.720, 1.050, 0.877